Torsional profiles, calculated (isolated molecules, the rest relaxed at each angle, atoms numbered as in the SMILES, hydrogens last, machine-learned potential, ±0.004 eV)

C1=C[C@@H]([C@@H]2CO2)CCC1

C2-C3-C4-C5 angle (degrees)  relative energy (eV)
0                            0.080
30                           0.006
60                           0.089
90                           0.202
120                          0.109
150                          0.049
180                          0.110
210                          0.162
240                          0.056
270                          0.000
300                          0.079
330                          0.179

CC(C)(C)[C@H]1C=C[C@@H](S)C=C1

C1-C2-C5-C6 angle (degrees)  relative energy (eV)
0                            0.282
30                           0.092
60                           0.000
90                           0.136
120                          0.282
150                          0.086
180                          0.002
210                          0.143
240                          0.281
270                          0.088
300                          0.001
330                          0.136

N#CCc1cc(=O)[nH]c(=O)[nH]1

C2-C3-C4-C5 angle (degrees)  relative energy (eV)
0                            0.015
30                           0.051
60                           0.106
90                           0.063
120                          0.011
150                          0.002
180                          0.023
210                          0.002
240                          0.011
270                          0.063
300                          0.106
330                          0.051

N/N=C/c1ccncc1

N2-C3-C4-C5 angle (degrees)  relative energy (eV)
0                            0.000
30                           0.042
60                           0.167
90                           0.255
120                          0.168
150                          0.042
180                          0.000
210                          0.042
240                          0.168
270                          0.255
300                          0.167
330                          0.042

O=C1NC(=O)[C@@H](C(F)(F)F)N1

C4-C6-C7-F8 angle (degrees)  relative energy (eV)
0                            0.179
30                           0.049
60                           0.006
90                           0.129
120                          0.180
150                          0.046
180                          0.009
210                          0.135
240                          0.177
270                          0.043
300                          0.010
330                          0.135